## Bond dissociation enthalpies of OCc1cncc(Cc2ccccc2)c1 (computed, isolated molecules, 298.15 K, from a machine-learned potential, ±3 kJ/mol)

| bond | radicals formed | bond dissociation enthalpy (kJ/mol) |
| --- | --- | --- |
| C-O | [OH] (hydroxyl radical) + [CH2]c1cncc(Cc2ccccc2)c1 | 340 |
| C-C | [CH2]O + [c]1cncc(Cc2ccccc2)c1 | 415 |
| C-C | OCc1c[c]cnc1 + [CH2]c1ccccc1 (benzyl radical) | 382 |
| C-C | [CH2]c1cncc(CO)c1 + [c]1ccccc1 (phenyl radical) | 380 |
| O-H | [O]Cc1cncc(Cc2ccccc2)c1 + [H] (hydrogen atom) | 441 |
| C-H | O[CH]c1cncc(Cc2ccccc2)c1 + [H] (hydrogen atom) | 348 |
| C-H | OCc1[c]ncc(Cc2ccccc2)c1 + [H] (hydrogen atom) | 447 |
| C-H | OCc1cn[c]c(Cc2ccccc2)c1 + [H] (hydrogen atom) | 449 |
| C-H | OCc1cncc([CH]c2ccccc2)c1 + [H] (hydrogen atom) | 349 |
| C-H | OCc1cncc(Cc2[c]cccc2)c1 + [H] (hydrogen atom) | 471 |
| C-H | OCc1cncc(Cc2c[c]ccc2)c1 + [H] (hydrogen atom) | 471 |
| C-H | OCc1cncc(Cc2cc[c]cc2)c1 + [H] (hydrogen atom) | 473 |
| C-H | OCc1[c]c(Cc2ccccc2)cnc1 + [H] (hydrogen atom) | 471 |